Bonds broken and formed (calculated, gas phase, 298.15 K, bond dissociation enthalpies in kJ/mol, from a machine-learned potential, ±3 kJ/mol)

C=CC(SC=Cc1ccncc1)S(C)=O + F (hydrogen fluoride) -> C=CF + CS(=O)CSC=Cc1ccncc1
Broken: C-C in C=CC(SC=Cc1ccncc1)S(C)=O 389, F-H in F (hydrogen fluoride) 570
Formed: C-F in C=CF 519, C-H in CS(=O)CSC=Cc1ccncc1 388
ΔH = 959 - 907 = 52 kJ/mol

C=CC([SiH3])SC=CCc1ccccc1 + Br (hydrogen bromide) -> C=CC([SiH3])SC=CBr + Cc1ccccc1 (toluene)
Broken: C-C in C=CC([SiH3])SC=CCc1ccccc1 374, Br-H in Br (hydrogen bromide) 365
Formed: C-Br in C=CC([SiH3])SC=CBr 338, C-H in Cc1ccccc1 (toluene) 375
ΔH = 739 - 713 = 26 kJ/mol